## Calculated electron affinities of radicals (gas phase, 298.15 K, machine-learned potential, ±0.4 kcal/mol)

| radical | anion | electron affinity (kcal/mol) |
| --- | --- | --- |
| [O]CCOCO | [O-]CCOCO | 47.4 |
| [O]COCC1CC1 | [O-]COCC1CC1 | 53.7 |
| OCOC[S] | OCOC[S-] | 60.1 |
| [O]COCO | [O-]COCO | 64.2 |
| [O]COCCO | [O-]COCCO | 67.8 |